Reaction energies (computed, gas phase, 298.15 K, ±3 kJ/mol):

reaction,type,ΔH (kJ/mol)
O=S(CCl)CBr + water (O) ⇌ ClCSCBr + hydrogen peroxide (OO),reverse of the oxidation of the sulfur atom with hydrogen peroxide,198.8
ClCSC(Cl)Br + hydrogen chloride (Cl) ⇌ ClCSCBr + chlorine (ClCl),reverse of the chlorination of a saturated carbon,96.5
ClCSCCl + hydrogen bromide (Br) ⇌ ClCSCBr + hydrogen chloride (Cl),reverse of the exchange of bromine for chlorine,-10.2
NCSCCl + hydrogen bromide (Br) ⇌ ClCSCBr + ammonia (N),reverse of the exchange of bromine for amino,-10.9
ClC(Cl)SCC1CC1 + hydrogen chloride (Cl) ⇌ ClCSCC1CC1 + chlorine (ClCl),reverse of the chlorination of a saturated carbon,101.6
O=S(CCl)CC1CC1 + water (O) ⇌ ClCSCC1CC1 + hydrogen peroxide (OO),reverse of the oxidation of the sulfur atom with hydrogen peroxide,208.2
CCCCSCCl ⇌ ClCSCC1CC1 + hydrogen ([H][H]),reverse of the opening of the three-membered ring with hydrogen,146.8
methylcyclopropane (CC1CC1) + CSCCl ⇌ ClCSCC1CC1 + methane (C),reverse of the exchange of groups with methane,-18.9
ClCSCC(Cl)c1ccccc1 + hydrogen chloride (Cl) ⇌ ClCSCCc1ccccc1 + chlorine (ClCl),reverse of the chlorination of a saturated carbon,125.2
O=S(CCl)CCc1ccccc1 + water (O) ⇌ ClCSCCc1ccccc1 + hydrogen peroxide (OO),reverse of the oxidation of the sulfur atom with hydrogen peroxide,208.1
O=[N+]([O-])c1ccccc1CCSCCl + water (O) ⇌ ClCSCCc1ccccc1 + nitric acid (O[N+](=O)[O-]),reverse of the nitration of the aromatic ring with nitric acid,115.5
ethylbenzene (CCc1ccccc1) + CSCCl ⇌ ClCSCCc1ccccc1 + methane (C),reverse of the exchange of groups with methane,-18.9
ClC(Cl)SCc1ccccc1 + hydrogen chloride (Cl) ⇌ ClCSCc1ccccc1 + chlorine (ClCl),reverse of the chlorination of a saturated carbon,100.9
OCSCc1ccccc1 + hydrogen chloride (Cl) ⇌ ClCSCc1ccccc1 + water (O),reverse of the exchange of chlorine for hydroxyl,-16.5
ClCSC(Cl)c1ccccc1 + hydrogen chloride (Cl) ⇌ ClCSCc1ccccc1 + chlorine (ClCl),reverse of the chlorination of a saturated carbon,112.7
O=S(CCl)Cc1ccccc1 + water (O) ⇌ ClCSCc1ccccc1 + hydrogen peroxide (OO),reverse of the oxidation of the sulfur atom with hydrogen peroxide,210.8